Effects of one substituent (computed, isolated molecules)

Length of the B-C bond

| substituent | molecule | length of the B-C bond (Å) |
| --- | --- | --- |
| trimethylsilyl | CC(C)BC[Si](C)(C)C | 1.538 |
| silyl | CC(C)BC[SiH3] | 1.545 |
| H | CBC(C)C | 1.559 |
| cyclobutyl | CC(C)BCC1CCC1 | 1.564 |
| phenyl | CC(C)BCc1ccccc1 | 1.567 |
| carbamoyl | CC(C)BCC(N)=O | 1.577 |

Length of the C=O bond

| substituent | molecule | length of the C=O bond (Å) |
| --- | --- | --- |
| chloro | O=C(Cl)CO | 1.187 |
| mercapto | O=C(S)CO | 1.205 |
| methoxy | COC(=O)CO | 1.206 |
| H | O=CCO | 1.208 |
| formyl | O=CC(=O)CO | 1.211 |
| ethyl | CCC(=O)CO | 1.213 |
| hydroxymethyl | O=C(CO)CO | 1.214 |
| dimethylamino | CN(C)C(=O)CO | 1.226 |

| substituent | molecule | length of the C=O bond (Å) |
| --- | --- | --- |
| cyano | N#Cc1cccc(C(=O)CC(N)=O)c1 | 1.215 |
| bromo | NC(=O)CC(=O)c1cccc(Br)c1 | 1.216 |
| ethynyl | C#Cc1cccc(C(=O)CC(N)=O)c1 | 1.217 |
| mercapto | NC(=O)CC(=O)c1cccc(S)c1 | 1.217 |
| tert-butyl | CC(C)(C)c1cccc(C(=O)CC(N)=O)c1 | 1.217 |
| hydroxymethyl | NC(=O)CC(=O)c1cccc(CO)c1 | 1.218 |
| cyclopropyl | NC(=O)CC(=O)c1cccc(C2CC2)c1 | 1.218 |
| methyl | Cc1cccc(C(=O)CC(N)=O)c1 | 1.218 |